# Computed geometry of CC(C)CC(=O)/C=C(/O)CF, C8H13FO2 (isolated molecules, Å, at the energy minimum)

Rotational constants (GHz): 2.889, 0.429, 0.397

24
CC(C)CC(=O)/C=C(/O)CF
H -0.88 -2.27 -2.86
H 0.69 2.85 1.85
C -0.69 -0.41 -0.83
H 1.86 -1.36 -0.43
H 0.41 -1.62 -3.87
H -1.99 0.06 1.49
H 2.12 -2.01 -2.04
C 0.35 -0.79 -1.88
H -1.16 -1.31 -0.42
F 0.60 2.76 3.87
C 1.36 -1.77 -1.30
H -1.10 2.01 4.22
H 0.88 0.13 -2.16
C -0.69 1.33 2.52
O -1.52 1.43 3.57
C -0.33 -1.37 -3.11
H 1.46 1.45 2.60
C -0.17 0.44 0.30
H -1.51 0.16 -1.29
C -1.04 0.57 1.47
O 0.92 0.99 0.24
H 0.86 -2.70 -1.02
H -1.03 -0.66 -3.55
C 0.60 2.10 2.64